**Effects of one substituent, calculated (gas phase, 298.15 K, ±0.4 to 0.9 kcal/mol)**

Addition of hydrogen cyanide to the carbonyl group with C#N:

substituent: molecule, product, reaction enthalpy (kcal/mol)
hydroxymethyl: O=C(CCc1ccccc1)c1cccc(CO)c1, N#CC(O)(CCc1ccccc1)c1cccc(CO)c1, -7.3
aminomethyl: NCc1cccc(C(=O)CCc2ccccc2)c1, N#CC(O)(CCc1ccccc1)c1cccc(CN)c1, -8.6
cyano: N#Cc1cccc(C(=O)CCc2ccccc2)c1, N#Cc1cccc(C(O)(C#N)CCc2ccccc2)c1, -9.0
mercapto: O=C(CCc1ccccc1)c1cccc(S)c1, N#CC(O)(CCc1ccccc1)c1cccc(S)c1, -9.1
bromo: O=C(CCc1ccccc1)c1cccc(Br)c1, N#CC(O)(CCc1ccccc1)c1cccc(Br)c1, -9.2
H: O=C(CCc1ccccc1)c1ccccc1, N#CC(O)(CCc1ccccc1)c1ccccc1, -9.0
methoxy: COc1cccc(C(=O)CCc2ccccc2)c1, COc1cccc(C(O)(C#N)CCc2ccccc2)c1, -8.5
methyl: Cc1cccc(C(=O)CCc2ccccc2)c1, Cc1cccc(C(O)(C#N)CCc2ccccc2)c1, -8.8
methylthio: CSc1cccc(C(=O)CCc2ccccc2)c1, CSc1cccc(C(O)(C#N)CCc2ccccc2)c1, -8.9
ethynyl: C#Cc1cccc(C(=O)CCc2ccccc2)c1, C#Cc1cccc(C(O)(C#N)CCc2ccccc2)c1, -8.9
ethyl: CCc1cccc(C(=O)CCc2ccccc2)c1, CCc1cccc(C(O)(C#N)CCc2ccccc2)c1, -8.3
fluoro: O=C(CCc1ccccc1)c1cccc(F)c1, N#CC(O)(CCc1ccccc1)c1cccc(F)c1, -9.4
chloro: O=C(CCc1ccccc1)c1cccc(Cl)c1, N#CC(O)(CCc1ccccc1)c1cccc(Cl)c1, -9.0
amino: Nc1cccc(C(=O)CCc2ccccc2)c1, N#CC(O)(CCc1ccccc1)c1cccc(N)c1, -9.0
hydroxy: O=C(CCc1ccccc1)c1cccc(O)c1, N#CC(O)(CCc1ccccc1)c1cccc(O)c1, -9.2
vinyl: C=Cc1cccc(C(=O)CCc2ccccc2)c1, C=Cc1cccc(C(O)(C#N)CCc2ccccc2)c1, -8.4

Bond dissociation enthalpy:

substituent: molecule, product, bond dissociation enthalpy (kcal/mol)
fluoromethyl: FCCOCBr, [CH2]CF + [O]CBr, 86.1
benzyl: BrCOCCc1ccccc1, [O]CBr + [CH2]Cc1ccccc1, 87.3
chloro: ClCOCBr, [CH2]Cl + [O]CBr, 85.4
ethynyl: C#CCOCBr, C#C[CH2] + [O]CBr, 72.6
fluoro: FCOCBr, [CH2]F + [O]CBr, 92.9
carboxy: O=C(O)COCBr, [CH2]C(=O)O + [O]CBr, 79.6
acetoxy: CC(=O)OCOCBr, [CH2]OC(C)=O + [O]CBr, 88.0
methylthio: CSCOCBr, [CH2]SC + [O]CBr, 79.8
4-aminophenyl: Nc1ccc(COCBr)cc1, [CH2]c1ccc(N)cc1 + [O]CBr, 74.2
vinyl: C=CCOCBr, [CH2]C=C + [O]CBr, 71.5
methoxycarbonyl: COC(=O)COCBr, [CH2]C(=O)OC + [O]CBr, 80.0
mercapto: SCOCBr, [CH2]S + [O]CBr, 80.6
methoxy: COCOCBr, [CH2]OC + [O]CBr, 88.8
amino: NCOCBr, [CH2]N + [O]CBr, 84.6
cyclopropyl: BrCOCC1CC1, [O]CBr + [CH2]C1CC1, 84.3
H: COCBr, [CH3] + [O]CBr, 84.4
ethyl: CCCOCBr, [CH2]CC + [O]CBr, 87.0
formyl: O=CCOCBr, [CH2]C=O + [O]CBr, 76.6
carbamoyl: NC(=O)COCBr, [CH2]C(N)=O + [O]CBr, 82.5
bromo: BrCOCBr, [CH2]Br + [O]CBr, 86.0

substituent: molecule, product, bond dissociation enthalpy (kcal/mol)
carboxy: O=C(O)c1ccnc(-c2ccccc2)c1, O=C(O)c1[c]cnc(-c2ccccc2)c1 + [H], 115.0
mercapto: Sc1ccnc(-c2ccccc2)c1, Sc1[c]cnc(-c2ccccc2)c1 + [H], 113.9
carbamoyl: NC(=O)c1ccnc(-c2ccccc2)c1, NC(=O)c1[c]cnc(-c2ccccc2)c1 + [H], 111.9
aminomethyl: NCc1ccnc(-c2ccccc2)c1, NCc1[c]cnc(-c2ccccc2)c1 + [H], 113.5
acetyl: CC(=O)c1ccnc(-c2ccccc2)c1, CC(=O)c1[c]cnc(-c2ccccc2)c1 + [H], 113.0
vinyl: C=Cc1ccnc(-c2ccccc2)c1, C=Cc1[c]cnc(-c2ccccc2)c1 + [H], 113.6
formyl: O=Cc1ccnc(-c2ccccc2)c1, O=Cc1[c]cnc(-c2ccccc2)c1 + [H], 114.3
methylthio: CSc1ccnc(-c2ccccc2)c1, CSc1[c]cnc(-c2ccccc2)c1 + [H], 113.3
amino: Nc1ccnc(-c2ccccc2)c1, Nc1[c]cnc(-c2ccccc2)c1 + [H], 114.2
methoxy: COc1ccnc(-c2ccccc2)c1, COc1[c]cnc(-c2ccccc2)c1 + [H], 113.7
fluoro: Fc1ccnc(-c2ccccc2)c1, Fc1[c]cnc(-c2ccccc2)c1 + [H], 116.3
dimethylamino: CN(C)c1ccnc(-c2ccccc2)c1, CN(C)c1[c]cnc(-c2ccccc2)c1 + [H], 112.4
acetamido: CC(=O)Nc1ccnc(-c2ccccc2)c1, CC(=O)Nc1[c]cnc(-c2ccccc2)c1 + [H], 113.9
cyano: N#Cc1ccnc(-c2ccccc2)c1, N#Cc1[c]cnc(-c2ccccc2)c1 + [H], 115.6
methoxycarbonyl: COC(=O)c1ccnc(-c2ccccc2)c1, COC(=O)c1[c]cnc(-c2ccccc2)c1 + [H], 114.8
ethyl: CCc1ccnc(-c2ccccc2)c1, CCc1[c]cnc(-c2ccccc2)c1 + [H], 113.6
hydroxymethyl: OCc1ccnc(-c2ccccc2)c1, OCc1[c]cnc(-c2ccccc2)c1 + [H], 113.3
phenyl: c1ccc(-c2ccnc(-c3ccccc3)c2)cc1, [c]1cnc(-c2ccccc2)cc1-c1ccccc1 + [H], 113.5
ethynyl: C#Cc1ccnc(-c2ccccc2)c1, C#Cc1[c]cnc(-c2ccccc2)c1 + [H], 115.0
H: 2-phenylpyridine (c1ccc(-c2ccccn2)cc1), [c]1ccc(-c2ccccc2)nc1 + [H], 113.7